Geometry, computed (gas phase, Å, at the energy minimum)

35
C13H20N2
C -0.220 2.665 2.584
H -2.276 0.373 0.086
H 1.121 -2.796 -0.889
H -0.016 -0.021 3.099
C 0.852 1.298 0.873
C 1.478 -0.543 -3.344
H -0.266 2.853 3.656
N -1.283 0.359 -0.100
H -0.442 3.602 2.071
H 0.072 0.888 -2.421
C 1.862 -1.930 -2.778
C -1.934 -0.771 2.538
H 1.326 -0.559 -4.421
C 0.194 -0.177 -2.601
H 1.907 -2.699 -3.547
C -2.857 -1.547 2.594
H -0.759 -1.670 0.240
H -2.261 1.843 2.074
H 1.566 1.482 2.914
H 1.571 0.501 0.698
C 0.770 -2.228 -1.750
C -1.205 1.615 2.122
H -0.689 -0.530 -3.162
H -0.051 -2.795 -2.221
N 0.314 -0.905 -1.344
H 2.836 -1.889 -2.294
C -0.563 0.787 1.059
C 1.146 2.120 2.137
H -1.743 -1.331 -1.201
C -0.850 0.164 2.435
H 0.845 1.937 -0.012
H 1.868 2.913 1.955
H 2.258 0.184 -3.131
C -0.910 -0.960 -0.581
H -3.663 -2.234 2.662

Structure: C#C[C@@H]1[C@H]2CCC[C@@]12NCN1CCCC1